## Bond strengths (computed, gas phase, 298.15 K, from a machine-learned potential, ±1.8 kJ/mol)

### CS(=O)(=O)C1C=C1

bond	radicals formed	bond dissociation enthalpy (kJ/mol)
C-S	methyl radical, [CH3] + O=[S](=O)C1C=C1	296.1
C-S	C[S](=O)=O + [CH]1C=C1	309.9
C-H	[CH2]S(=O)(=O)C1C=C1 + hydrogen atom, [H]	437.1
C-H	CS(=O)(=O)[C]1C=C1 + hydrogen atom, [H]	418.5
C-H	CS(=O)(=O)C1[C]=C1 + hydrogen atom, [H]	469.3

### CS(=O)(=O)C1C=C1c1cccs1

bond	radicals formed	bond dissociation enthalpy (kJ/mol)
C-S	methyl radical, [CH3] + O=[S](=O)C1C=C1c1cccs1	294.0
C-S	C[S](=O)=O + [CH]1C=C1c1cccs1	307.7
C-C	CS(=O)(=O)C1[C]=C1 + [c]1cccs1	533.2
C-H	[CH2]S(=O)(=O)C1C=C1c1cccs1 + hydrogen atom, [H]	436.6
C-H	CS(=O)(=O)[C]1C=C1c1cccs1 + hydrogen atom, [H]	409.6
C-H	CS(=O)(=O)C1[C]=C1c1cccs1 + hydrogen atom, [H]	470.3
C-H	CS(=O)(=O)C1C=C1c1[c]ccs1 + hydrogen atom, [H]	491.8
C-H	CS(=O)(=O)C1C=C1c1c[c]cs1 + hydrogen atom, [H]	485.6
C-H	CS(=O)(=O)C1C=C1c1cc[c]s1 + hydrogen atom, [H]	491.5

### CS(=O)C1=CC1

bond	radicals formed	bond dissociation enthalpy (kJ/mol)
C-S	methyl radical, [CH3] + O=[S]C1=CC1	208.6
C-S	C[S]=O + [C]1=CC1	255.6
C-H	[CH2]S(=O)C1=CC1 + hydrogen atom, [H]	428.4
C-H	CS(=O)C1=[C]C1 + hydrogen atom, [H]	461.2
C-H	CS(=O)C1=C[CH]1 + hydrogen atom, [H]	391.5